# Acidities, calculated (gas phase, 298.15 K, machine-learned potential, ±0.5 kcal/mol)

## C=CC(C)CN

ion formed: atom | deprotonation enthalpy (kcal/mol)
- C=CC(C)C[NH-]: N | 394.1

## O=C1CC(S)CCN1CO

- O=C1CC([S-])CCN1CO: S | 341.4
- O=C1[CH-]C(S)CCN1CO: C | 358.3
- O=C1CC(S)CCN1C[O-]: O | 360.7

## NC(=O)C1CC([N+](=O)[O-])CCC1=O

- NC(=O)[C-]1CC([N+](=O)[O-])CCC1=O: C | 329.3
- NC(=O)C1CC([N+](=O)[O-])C[CH-]C1=O: C | 339.9
- [NH-]C(=O)C1CC([N+](=O)[O-])CCC1=O: N | 343.7
- NC(=O)C1C[C-]([N+](=O)[O-])CCC1=O: C | 346.1

## N=CCCC(=O)O

- N=CCCC(=O)[O-]: O | 341.3
- N=CC[CH-]C(=O)O: C | 362.4

## CS(=O)(=O)OCCF

- [CH2-]S(=O)(=O)OCCF: C | 359.3

## CN(C)C1=CC1S(C)=O

- [CH2-]S(=O)C1C=C1N(C)C: C | 379.6
- CN(C)C1=C[C-]1S(C)=O: C | 385.8

## C#CCN(C)C(=O)Cc1ccccc1

- C#CCN(C)C(=O)[CH-]c1ccccc1: C | 354.7
- [C-]#CCN(C)C(=O)Cc1ccccc1: C | 367.4

## C#CCCCCCC1CC1

- [C-]#CCCCCCC1CC1: C | 379.2

## COC(CCl)(CB(O)O)OC

- COC(CCl)(CB([O-])O)OC: O | 358.9